Computed geometry (gas phase, Å, at the energy minimum)

37
C12H21NO2S
H -0.2724 -2.0001 -0.8136
H -2.5877 1.7497 0.9586
C 0.0885 -0.0741 0.0508
C 0.4426 -0.6437 -2.3383
H -2.1246 3.9798 0.3784
H 3.5009 -3.2002 1.4409
C -0.8935 0.0075 -2.6972
H -1.7610 3.7609 2.1084
H 0.8225 0.7308 -0.0707
C 3.2985 -3.3597 0.3832
C -1.3340 3.7688 1.1040
H -2.2883 1.4825 -1.9518
H -0.5776 4.5468 1.0408
H 0.1618 2.1331 3.1150
H -1.6677 -0.7649 -2.7147
C -1.1656 0.4994 2.0697
S -0.8151 1.3671 3.6153
H 2.5749 -1.2769 -0.8625
H -0.5975 1.9308 -1.7454
H 4.0350 -2.8160 -0.2048
C -1.2798 0.5092 -0.3021
C -1.5485 1.4191 0.8886
H 1.2413 0.1016 -2.4290
H -0.2959 -1.4694 1.6732
C -0.0314 -0.4201 1.5400
C -1.2990 1.0948 -1.6996
H -2.0414 -0.1040 2.3118
O 0.9234 -3.5810 0.4964
C 1.8782 -2.9336 0.1003
H -2.0126 -0.3079 -0.2508
C 0.4540 -1.1904 -0.9118
O -0.6899 2.5452 0.8073
H 0.8974 -0.2479 2.0797
H 3.3858 -4.4241 0.1839
H 0.6726 -1.4489 -3.0374
N 1.7442 -1.7833 -0.6111
H -0.8382 0.4190 -3.7057

Structure: CO[C@H]1[C@H]2CCC[C@@H](NC(C)=O)[C@@H]2C[C@H]1S